Calculated positions (Å), relaxed molecules. Atoms in the order of the SMILES, hydrogens last

{"atoms": ["C", "C", "O", "C", "C", "C", "C", "C", "C", "S", "C", "O", "O", "H", "H", "H", "H", "H", "H", "H", "H", "H", "H", "H", "H"],
 "positions": [[-2.203, -0.969, -3.887], [-3.279, -0.746, -2.854], [-4.456, -0.91, -3.12], [-2.895, -0.323, -1.491], [-1.629, -0.123, -1.084], [-1.287, 0.285, 0.258], [-0.016, 0.478, 0.666], [0.271, 0.885, 2.024], [1.465, 1.101, 2.604], [3.043, 0.974, 1.845], [3.634, -0.591, 2.415], [2.904, 0.891, 0.42], [3.863, 1.992, 2.431], [-1.638, -0.053, -4.053], [-1.502, -1.734, -3.551], [-2.67, -1.285, -4.814], [-3.726, -0.179, -0.811], [-0.805, -0.27, -1.774], [-2.105, 0.442, 0.953], [0.808, 0.337, -0.018], [-0.598, 1.038, 2.657], [1.532, 1.414, 3.638], [2.995, -1.376, 2.021], [4.644, -0.685, 2.024], [3.647, -0.594, 3.5]]}

Bonds of each atom but hydrogen, with their lengths:
C1: C2 1.508, H14 1.089, H15 1.091, H16 1.085
C2: C1 1.508, O3 1.218, C4 1.478
O3: C2 1.218
C4: C2 1.478, C5 1.345, H17 1.083
C5: C4 1.345, C6 1.444, H18 1.085
C6: C5 1.444, C7 1.349, H19 1.085
C7: C6 1.349, C8 1.446, H20 1.080
C8: C7 1.446, C9 1.345, H21 1.086
C9: C8 1.345, S10 1.756, H22 1.082
S10: C9 1.756, C11 1.767, O12 1.434, O13 1.433
C11: S10 1.767, H23 1.086, H24 1.087, H25 1.085
O12: S10 1.434
O13: S10 1.433

Double bonds: C2=O3, C4=C5, C6=C7, C8=C9, S10=O12, S10=O13

C4=C5 E: C2 and C6 on opposite sides
C6=C7 E: C5 and C8 on opposite sides
C8=C9 Z: C7 and S10 on the same side

SMILES: CC(=O)/C=C/C=C/C=C\S(C)(=O)=O


{"atoms": ["C", "C", "C", "C", "C", "C", "C", "B", "O", "O", "H", "H", "H", "H", "H", "H", "H", "H", "H", "H", "H"],
 "positions": [[-2.866, 0.609, -0.872], [-1.618, 1.049, -0.717], [-1.037, 1.462, 0.604], [0.166, 0.627, 0.97], [0.155, -0.205, 2.017], [1.368, 0.827, 0.133], [2.041, -0.106, -0.56], [1.688, -1.617, -0.764], [0.571, -2.249, -0.307], [2.574, -2.342, -1.507], [-3.544, 0.536, -0.032], [-3.241, 0.313, -1.841], [-0.959, 1.104, -1.576], [-1.794, 1.382, 1.384], [-0.726, 2.51, 0.549], [-0.728, -0.314, 2.633], [1.035, -0.772, 2.289], [1.7, 1.862, 0.076], [2.914, 0.245, -1.103], [0.018, -1.673, 0.227], [2.283, -3.251, -1.607]]}

Bonds of each atom but hydrogen, with their lengths:
C1: C2 1.332, H11 1.082, H12 1.080
C2: C1 1.332, C3 1.501, H13 1.084
C3: C2 1.501, C4 1.509, H14 1.090, H15 1.095
C4: C3 1.509, C5 1.337, C6 1.478
C5: C4 1.337, H16 1.082, H17 1.082
C6: C4 1.478, C7 1.343, H18 1.088
C7: C6 1.343, B8 1.565, H19 1.086
B8: C7 1.565, O9 1.362, O10 1.365
O9: B8 1.362, H20 0.961
O10: B8 1.365, H21 0.960

Double bonds: C1=C2, C4=C5, C6=C7

C6=C7 Z: C4 and B8 on the same side

SMILES: C=CCC(=C)/C=C\B(O)O


{"atoms": ["O", "C", "O", "C", "C", "N", "C", "O", "C", "C", "C", "C", "C", "S", "H", "H", "H", "H", "H", "H", "H", "H", "H", "H", "H"],
 "positions": [[-0.609, -1.885, 1.173], [-1.205, -1.696, 0.142], [-2.501, -1.34, 0.114], [-0.626, -1.826, -1.238], [0.878, -2.056, -1.197], [1.563, -0.97, -0.521], [1.639, 0.246, -1.125], [1.441, 0.412, -2.316], [1.926, 1.402, -0.18], [0.691, 1.665, 0.634], [-0.557, 1.99, 0.173], [-1.526, 2.06, 1.211], [-0.999, 1.779, 2.44], [0.674, 1.436, 2.336], [-2.777, -1.251, 1.035], [-1.138, -2.647, -1.745], [-0.855, -0.919, -1.797], [1.11, -2.979, -0.67], [1.263, -2.124, -2.212], [1.478, -0.974, 0.483], [2.187, 2.267, -0.786], [2.768, 1.164, 0.471], [-0.766, 2.16, -0.873], [-2.564, 2.314, 1.053], [-1.496, 1.775, 3.395]]}

Bonds of each atom but hydrogen, with their lengths:
O1: C2 1.206
C2: O1 1.206, O3 1.344, C4 1.502
O3: C2 1.344, H15 0.966
C4: C2 1.502, C5 1.522, H16 1.092, H17 1.090
C5: C4 1.522, N6 1.451, H18 1.088, H19 1.088
N6: C5 1.451, C7 1.360, H20 1.008
C7: N6 1.360, O8 1.219, C9 1.520
O8: C7 1.219
C9: C7 1.520, C10 1.502, H21 1.088, H22 1.091
C10: C9 1.502, C11 1.370, S14 1.717
C11: C10 1.370, C12 1.422, H23 1.080
C12: C11 1.422, C13 1.366, H24 1.080
C13: C12 1.366, S14 1.711, H25 1.077
S14: C10 1.717, C13 1.711

Double bonds: O1=C2, C7=O8
Aromatic bonds: C10:C11, C10:S14, C11:C12, C12:C13, C13:S14

SMILES: O=C(O)CCNC(=O)Cc1cccs1


{"atoms": ["C", "S", "O", "C", "C", "C", "C", "C", "C", "B", "O", "O", "H", "H", "H", "H", "H", "H", "H", "H", "H", "H", "H", "H", "H"],
 "positions": [[2.461, -1.95, 0.513], [1.004, -1.263, 1.293], [0.096, -2.431, 1.533], [0.359, -0.378, -0.157], [0.999, 1.003, -0.25], [0.623, 1.642, -1.583], [-0.838, 1.463, -1.882], [-1.63, 0.627, -1.209], [-1.172, -0.271, -0.091], [-1.796, 0.164, 1.32], [-2.382, 1.392, 1.417], [-1.801, -0.648, 2.404], [3.088, -1.145, 0.135], [2.995, -2.515, 1.272], [2.134, -2.608, -0.289], [0.631, -0.976, -1.033], [2.085, 0.947, -0.149], [0.625, 1.617, 0.573], [0.869, 2.706, -1.563], [1.223, 1.206, -2.387], [-1.258, 2.061, -2.681], [-2.683, 0.584, -1.461], [-1.568, -1.275, -0.277], [-2.745, 1.525, 2.296], [-1.318, -1.479, 2.252]]}

Bonds of each atom but hydrogen, with their lengths:
C1: S2 1.790, H13 1.088, H14 1.086, H15 1.088
S2: C1 1.790, O3 1.499, C4 1.817
O3: S2 1.499
C4: S2 1.817, C5 1.525, C9 1.536, H16 1.095
C5: C4 1.525, C6 1.525, H17 1.092, H18 1.093
C6: C5 1.525, C7 1.502, H19 1.092, H20 1.094
C7: C6 1.502, C8 1.334, H21 1.083
C8: C7 1.334, C9 1.505, H22 1.084
C9: C4 1.536, C8 1.505, B10 1.603, H23 1.095
B10: C9 1.603, O11 1.364, O12 1.354
O11: B10 1.364, H24 0.960
O12: B10 1.354, H25 0.973

Double bonds: S2=O3, C7=C8

SMILES: C[S@](=O)[C@@H]1CCC=C[C@@H]1B(O)O


{"atoms": ["C", "C", "C", "C", "C", "C", "C", "C", "C", "F", "H", "H", "H", "H", "H", "H", "H", "H", "H", "H", "H", "H", "H"],
 "positions": [[0.463, -0.884, 3.224], [-0.415, -0.005, 2.336], [-0.703, 1.328, 3.028], [0.24, 0.223, 1.01], [-0.265, -0.157, -0.172], [0.389, 0.077, -1.442], [-0.119, -0.306, -2.629], [0.539, -0.066, -3.894], [0.015, -0.46, -5.054], [0.641, -0.23, -6.217], [0.652, -1.851, 2.759], [-0.01, -1.051, 4.192], [1.426, -0.4, 3.401], [-1.364, -0.519, 2.161], [0.229, 1.867, 3.211], [-1.19, 1.165, 3.99], [-1.344, 1.96, 2.416], [1.198, 0.737, 1.029], [-1.221, -0.671, -0.199], [1.344, 0.596, -1.419], [-1.072, -0.823, -2.651], [1.49, 0.452, -3.903], [-0.922, -0.984, -5.18]]}

Bonds of each atom but hydrogen, with their lengths:
C1: C2 1.527, H11 1.090, H12 1.090, H13 1.092
C2: C1 1.527, C3 1.529, C4 1.496, H14 1.093
C3: C2 1.529, H15 1.092, H16 1.090, H17 1.089
C4: C2 1.496, C5 1.340, H18 1.087
C5: C4 1.340, C6 1.448, H19 1.086
C6: C5 1.448, C7 1.347, H20 1.087
C7: C6 1.347, C8 1.446, H21 1.084
C8: C7 1.446, C9 1.332, H22 1.083
C9: C8 1.332, F10 1.341, H23 1.081
F10: C9 1.341

Double bonds: C4=C5, C6=C7, C8=C9

C4=C5 E: C2 and C6 on opposite sides
C6=C7 E: C5 and C8 on opposite sides
C8=C9 E: C7 and F10 on opposite sides

SMILES: CC(C)/C=C/C=C/C=C/F


{"atoms": ["C", "C", "C", "C", "Br", "C", "C", "F", "F", "F", "H", "H", "H", "H", "H", "H", "H", "H"],
 "positions": [[1.127, -0.758, -2.091], [1.536, -0.435, -0.866], [1.076, 0.782, -0.125], [0.32, 0.479, 1.165], [1.531, -0.374, 2.452], [-0.89, -0.433, 1.019], [-2.049, 0.211, 0.3], [-3.129, -0.574, 0.355], [-2.384, 1.387, 0.85], [-1.799, 0.444, -0.996], [1.495, -1.643, -2.589], [0.416, -0.143, -2.629], [2.245, -1.075, -0.354], [1.933, 1.405, 0.134], [0.422, 1.377, -0.765], [0.037, 1.404, 1.657], [-0.626, -1.34, 0.478], [-1.26, -0.715, 2.002]]}

Bonds of each atom but hydrogen, with their lengths:
C1: C2 1.331, H11 1.080, H12 1.083
C2: C1 1.331, C3 1.497, H13 1.084
C3: C2 1.497, C4 1.526, H14 1.091, H15 1.091
C4: C3 1.526, Br5 1.962, C6 1.522, H16 1.085
Br5: C4 1.962
C6: C4 1.522, C7 1.508, H17 1.089, H18 1.088
C7: C6 1.508, F8 1.336, F9 1.341, F10 1.340
F8: C7 1.336
F9: C7 1.341
F10: C7 1.340

Double bond: C1=C2

C4 [C@H]: H16, Br5, C6 anticlockwise seen from C3

SMILES: C=CC[C@H](Br)CC(F)(F)F


{"atoms": ["O", "C", "O", "N", "C", "O", "N", "C", "C", "C", "C", "S", "H", "H", "H", "H", "H", "H"],
 "positions": [[-0.383, 2.858, -0.011], [-1.41, 2.625, -0.61], [-2.265, 3.578, -1.013], [-1.873, 1.396, -0.971], [-1.285, 0.138, -0.732], [-1.848, -0.862, -1.124], [-0.112, 0.17, -0.067], [0.62, -0.968, 0.272], [1.804, -0.948, 0.956], [2.32, -2.255, 1.163], [1.517, -3.221, 0.634], [0.122, -2.57, -0.127], [-1.886, 4.417, -0.729], [-2.748, 1.345, -1.465], [0.243, 1.08, 0.202], [2.276, -0.037, 1.294], [3.243, -2.461, 1.682], [1.664, -4.288, 0.646]]}

Bonds of each atom but hydrogen, with their lengths:
O1: C2 1.212
C2: O1 1.212, O3 1.342, N4 1.362
O3: C2 1.342, H13 0.963
N4: C2 1.362, C5 1.409, H14 1.006
C5: N4 1.409, O6 1.213, N7 1.349
O6: C5 1.213
N7: C5 1.349, C8 1.395, H15 1.013
C8: N7 1.395, C9 1.368, S12 1.724
C9: C8 1.368, C10 1.420, H16 1.080
C10: C9 1.420, C11 1.363, H17 1.079
C11: C10 1.363, S12 1.717, H18 1.077
S12: C8 1.724, C11 1.717

Double bonds: O1=C2, C5=O6
Aromatic bonds: C8:C9, C8:S12, C9:C10, C10:C11, C11:S12

SMILES: O=C(O)NC(=O)Nc1cccs1


{"atoms": ["O", "C", "O", "C", "C", "C", "C", "C", "C", "C", "C", "O", "H", "H", "H", "H", "H", "H", "H", "H", "H", "H", "H", "H"],
 "positions": [[2.593, 0.565, -0.163], [1.733, 0.445, -0.995], [1.959, 0.68, -2.306], [0.307, 0.002, -0.754], [0.187, -1.425, -1.239], [-0.366, -2.403, -0.521], [-0.983, -2.181, 0.827], [-1.288, -0.707, 1.048], [-0.081, 0.166, 0.711], [-0.387, 1.594, 1.082], [-0.018, 2.77, 0.3], [-1.359, 2.269, 0.274], [2.893, 0.909, -2.382], [-0.334, 0.631, -1.381], [0.591, -1.634, -2.221], [-0.386, -3.404, -0.933], [-1.896, -2.773, 0.911], [-0.308, -2.55, 1.605], [-2.125, -0.405, 0.415], [-1.586, -0.531, 2.083], [0.771, -0.154, 1.32], [-0.544, 1.747, 2.146], [0.522, 2.666, -0.632], [0.104, 3.722, 0.803]]}

Bonds of each atom but hydrogen, with their lengths:
O1: C2 1.203
C2: O1 1.203, O3 1.351, C4 1.513
O3: C2 1.351, H13 0.965
C4: C2 1.513, C5 1.512, C9 1.524, H14 1.095
C5: C4 1.512, C6 1.333, H15 1.082
C6: C5 1.333, C7 1.499, H16 1.083
C7: C6 1.499, C8 1.521, H17 1.091, H18 1.094
C8: C7 1.521, C9 1.527, H19 1.092, H20 1.091
C9: C4 1.524, C8 1.527, C10 1.507, H21 1.095
C10: C9 1.507, C11 1.460, O12 1.433, H22 1.086
C11: C10 1.460, O12 1.432, H23 1.082, H24 1.084
O12: C10 1.433, C11 1.432

Double bonds: O1=C2, C5=C6

SMILES: O=C(O)[C@H]1C=CCC[C@@H]1[C@H]1CO1